## Heats of reaction, calculated (isolated molecules, 298.15 K, machine-learned potential, ±0.8 kcal/mol)

reaction                                                                                                heat of reaction (kcal/mol)
N#CCNS(=O)(=O)CC(=O)O + C (methane) -> C#N (hydrogen cyanide) + CCNS(=O)(=O)CC(=O)O                     5.2
N#CCNS(=O)(=O)CC(=O)O + C (methane) -> CC#N (acetonitrile) + CNS(=O)(=O)CC(=O)O                         -0.9
CC#Cc1cccc(CC(N)=O)c1 + O[N+](=O)[O-] (nitric acid) -> CC#Cc1cc(CC(N)=O)cc([N+](=O)[O-])c1 + O (water)  -29.0
CC#Cc1cccc(CC(N)=O)c1 + ClCl (chlorine) -> CC#Cc1cc(Cl)cc(CC(N)=O)c1 + Cl (hydrogen chloride)           -28.9
CC(C)(C)c1ccc(NO)nc1 + ClCl (chlorine) -> CC(C)(C)c1cnc(NO)c(Cl)c1 + Cl (hydrogen chloride)             -28.4
CC(C)(C)c1ccc(NO)nc1 + ClCl (chlorine) -> CC(C)(C)c1ccc(NO)nc1Cl + Cl (hydrogen chloride)               -27.7